Calculated reaction enthalpies from bond strengths (gas phase, 298.15 K, bond dissociation enthalpies in kJ/mol, from a machine-learned potential, ±2 kJ/mol):

C[Si](C)(C)C(CC(F)F)C(=O)O + BrBr -> C[Si](C)(C)C(Br)CC(F)F + O=C(O)Br; broken C-C in C[Si](C)(C)C(CC(F)F)C(=O)O 382, Br-Br in BrBr 192; formed C-Br in C[Si](C)(C)C(Br)CC(F)F 290, C-Br in O=C(O)Br 288; ΔH 574 - 578 = -4 kJ/mol

CC(CCN(C)C)C(F)(F)F + OO -> CC(CO)C(F)(F)F + CN(C)CO; broken C-C in CC(CCN(C)C)C(F)(F)F 346, O-O in OO 210; formed C-O in CC(CO)C(F)(F)F 395, C-O in CN(C)CO 377; ΔH 556 - 772 = -216 kJ/mol